Calculated electron affinities of radicals (isolated molecules, 298.15 K, from a machine-learned potential, ±2 kJ/mol):

radical: anion; electron affinity (kJ/mol)
- CCN1CCO[C](C#N)C1: CCN1CCO[C-](C#N)C1; 126